## Enthalpies of homolysis of C=CCC(F)CC(=C)C, computed (gas phase, 298.15 K, ±0.02 eV)

bond	radicals formed	enthalpy of homolysis (eV)
C-F	C=CC[CH]CC(=C)C + [F]	4.969
C-H	[CH]=C(C)CC(F)CC=C + [H]	4.850
C-H	[CH]=CCC(F)CC(=C)C + [H]	4.819
C-H	C=[C]CC(F)CC(=C)C + [H]	4.684
C-C	[CH]=C + [CH2]C(F)CC(=C)C	4.405
C-C	[CH2]C(F)CC=C + C=[C]C	4.324
C-C	C=[C]CC(F)CC=C + [CH3]	4.297
C-H	C=CC[C](F)CC(=C)C + [H]	4.240
C-H	C=CCC(F)[CH]C(=C)C + [H]	3.839
C-H	[CH2]C(=C)CC(F)CC=C + [H]	3.822
C-H	C=C[CH]C(F)CC(=C)C + [H]	3.782
C-C	C=CC[CH]F + [CH2]C(=C)C	3.408
C-C	[CH2]C=C + C=C(C)C[CH]F	3.346